## Conformers, calculated (gas phase, atoms numbered as in the SMILES, hydrogens last, ±0.4 kJ/mol)

### C[S@](=O)/C=C\C(=O)CCN

conformer: shape, relative energy (kJ/mol)
- 1: C1-S2-C4-C5 -90°; C4-C5-C6-O7 16°; C5-C6-C8-C9 -178°; C6-C8-C9-N10 66°; C8-C9-N10-H20 168°, 0.0
- 2: C1-S2-C4-C5 -90°; C4-C5-C6-O7 16°; C5-C6-C8-C9 175°; C6-C8-C9-N10 -67°; C8-C9-N10-H20 -168°, 0.4
- 3: C1-S2-C4-C5 -91°; C4-C5-C6-O7 17°; C5-C6-C8-C9 175°; C6-C8-C9-N10 -65°; C8-C9-N10-H20 60°, 3.6
- 4: C1-S2-C4-C5 -90°; C4-C5-C6-O7 16°; C5-C6-C8-C9 178°; C6-C8-C9-N10 177°; C8-C9-N10-H20 -173°, 6.4

### C[S@](=O)/C=C/C(=O)Cc1ccc(C#N)cc1

- 1: C1-S2-C4-C5 118°; C4-C5-C6-O7 -1°; C5-C6-C8-C9 -67°; C6-C8-C9-C10 -71°, 0.0
- 2: C1-S2-C4-C5 119°; C4-C5-C6-O7 0°; C5-C6-C8-C9 -71°; C6-C8-C9-C10 -69°, 0.0
- 3: C1-S2-C4-C5 120°; C4-C5-C6-O7 0°; C5-C6-C8-C9 69°; C6-C8-C9-C10 71°, 0.5
- 4: C1-S2-C4-C5 120°; C4-C5-C6-O7 -1°; C5-C6-C8-C9 -174°; C6-C8-C9-C10 -67°, 2.5
- 5: C1-S2-C4-C5 120°; C4-C5-C6-O7 3°; C5-C6-C8-C9 175°; C6-C8-C9-C10 73°, 2.7

### C[S@](=O)/C=C\C(=O)Cc1ccc(C#N)cc1

- 1: C1-S2-C4-C5 -90°; C4-C5-C6-O7 17°; C5-C6-C8-C9 -71°; C6-C8-C9-C10 111°, 0.0
- 2: C1-S2-C4-C5 -91°; C4-C5-C6-O7 16°; C5-C6-C8-C9 62°; C6-C8-C9-C10 -119°, 0.3
- 3: C1-S2-C4-C5 -92°; C4-C5-C6-O7 18°; C5-C6-C8-C9 65°; C6-C8-C9-C10 57°, 0.3

### C[S@](=O)/C=C\C(=O)Cc1ccc([N+](=O)[O-])cc1

- 1: C1-S2-C4-C5 -90°; C4-C5-C6-O7 16°; C5-C6-C8-C9 -72°; C6-C8-C9-C10 -66°; C11-C12-N13-O14 178°, 0.0
- 2: C1-S2-C4-C5 -91°; C4-C5-C6-O7 18°; C5-C6-C8-C9 -69°; C6-C8-C9-C10 -63°; C11-C12-N13-O14 0°, 0.0
- 3: C1-S2-C4-C5 -91°; C4-C5-C6-O7 17°; C5-C6-C8-C9 62°; C6-C8-C9-C10 59°; C11-C12-N13-O14 -178°, 0.3

### C[S@](=O)/C=C/C(=O)Cc1ccco1

- 1: C1-S2-C4-C5 118°; C4-C5-C6-O7 -5°; C5-C6-C8-C9 -49°; C6-C8-C9-C10 116°, 0.0
- 2: C1-S2-C4-C5 120°; C4-C5-C6-O7 1°; C5-C6-C8-C9 54°; C6-C8-C9-C10 -116°, 0.4
- 3: C1-S2-C4-C5 119°; C4-C5-C6-O7 -2°; C5-C6-C8-C9 -56°; C6-C8-C9-C10 -90°, 0.7
- 4: C1-S2-C4-C5 117°; C4-C5-C6-O7 180°; C5-C6-C8-C9 67°; C6-C8-C9-C10 62°, 1.9
- 5: C1-S2-C4-C5 119°; C4-C5-C6-O7 -2°; C5-C6-C8-C9 -174°; C6-C8-C9-C10 -103°, 3.4